**Conformers of COCCOC(=O)Cc1ccc(C#N)cc1 (computed, isolated molecules, atoms numbered as in the SMILES, hydrogens last, ±0.4 kJ/mol)**

conformer: shape | energy above the lowest (kJ/mol)
- 1: C1-O2-C3-C4 173°; O2-C3-C4-O5 -65°; C3-C4-O5-C6 -79°; C4-O5-C6-O7 -9°; O5-C6-C8-C9 -85° | 0.00
- 2: C1-O2-C3-C4 -76°; O2-C3-C4-O5 -63°; C3-C4-O5-C6 96°; C4-O5-C6-O7 8°; O5-C6-C8-C9 56° | 3.64
- 3: C1-O2-C3-C4 -76°; O2-C3-C4-O5 77°; C3-C4-O5-C6 79°; C4-O5-C6-O7 3°; O5-C6-C8-C9 77° | 4.49
- 4: C1-O2-C3-C4 -177°; O2-C3-C4-O5 66°; C3-C4-O5-C6 81°; C4-O5-C6-O7 -1°; O5-C6-C8-C9 -88° | 5.11
- 5: C1-O2-C3-C4 179°; O2-C3-C4-O5 -69°; C3-C4-O5-C6 -177°; C4-O5-C6-O7 0°; O5-C6-C8-C9 -78° | 5.44